# Bond dissociation enthalpy by substituent (calculated, gas phase, 298.15 K, machine-learned potential, ±0.02 eV)

substituent     molecule                 product                           bond dissociation enthalpy (eV)
H               COCOCc1cccs1             COCO[CH]c1cccs1 + [H]             3.727
benzyl          c1ccc(CCOCOCc2cccs2)cc1  [CH](OCOCCc1ccccc1)c1cccs1 + [H]  3.634
methylsulfinyl  CS(=O)COCOCc1cccs1       CS(=O)COCO[CH]c1cccs1 + [H]       3.794
phenoxy         c1ccc(OCOCOCc2cccs2)cc1  [CH](OCOCOc1ccccc1)c1cccs1 + [H]  3.569
acetoxy         CC(=O)OCOCOCc1cccs1      CC(=O)OCOCO[CH]c1cccs1 + [H]      3.585

substituent     molecule                    product                           bond dissociation enthalpy (eV)
mercapto        O=C(O)C(NS)B(O)O            O=[C]C(NS)B(O)O + [OH]            4.802
dimethylamino   CN(C)NC(B(O)O)C(=O)O        CN(C)NC([C]=O)B(O)O + [OH]        4.898
fluoro          O=C(O)C(NF)B(O)O            O=[C]C(NF)B(O)O + [OH]            4.773
ethyl           CCNC(B(O)O)C(=O)O           CCNC([C]=O)B(O)O + [OH]           4.878
4-methylphenyl  Cc1ccc(NC(B(O)O)C(=O)O)cc1  Cc1ccc(NC([C]=O)B(O)O)cc1 + [OH]  4.880

substituent    molecule                                         product                      bond dissociation enthalpy (eV)
H              aniline, Nc1ccccc1                               Nc1[c]cccc1 + [H]            4.907
vinyl          C=Cc1ccc(N)cc1                                   C=Cc1c[c]c(N)cc1 + [H]       4.902
2-thienyl      2-(4-aminophenyl)thiophene, Nc1ccc(-c2cccs2)cc1  Nc1[c]cc(-c2cccs2)cc1 + [H]  4.908
methoxymethyl  COCc1ccc(N)cc1                                   COCc1c[c]c(N)cc1 + [H]       4.900
cyanomethyl    N#CCc1ccc(N)cc1                                  N#CCc1c[c]c(N)cc1 + [H]      4.922